Calculated conformers (isolated molecules, atoms numbered as in the SMILES, hydrogens last, ±0.4 kJ/mol)

**C[S@@](=O)c1ccc(-c2ccc(Cl)cc2)[nH]1**

conformer: shape | relative energy (kJ/mol)
1: C1-S2-C4-C5 83°; C6-C7-C8-C9 -159° | 0.0
2: C1-S2-C4-C5 77°; C6-C7-C8-C9 -25° | 0.1

**C[S@@](=O)c1ccc(-c2ccncc2)[nH]1**

1: C1-S2-C4-C5 81°; C6-C7-C8-C9 15° | 0.0
2: C1-S2-C4-C5 75°; C6-C7-C8-C9 161° | 0.0
3: C1-S2-C4-C5 -86°; C6-C7-C8-C9 16° | 17.1